Tautomeric equilibria, calculated (gas phase, 298.15 K, machine-learned potential, ±0.02 eV):

tautomer A: tautomer B, ΔH (A to B) (eV), ΔG (A to B) (eV)
- O=C(O)C(O)=CC(F)F: O=C(O)C(=O)CC(F)F, -0.159, -0.161
- C=C(O)C1C=CC(=C2CC2)C=N1: CC(=O)c1ccc(C2CC2)cn1, -2.156, -2.169
- C=C(O)c1ccc(C2CC2)cn1: CC(=O)c1ccc(C2CC2)cn1, -0.371, -0.406
- CC(=O)C1C=CC(=C2CC2)C=N1: CC(=O)c1ccc(C2CC2)cn1, -1.704, -1.685
- CC(O)=c1ccc(=C2CC2)cn1: CC(=O)c1ccc(C2CC2)cn1, -1.394, -1.393
- CC(O)=NC(Br)CC=CO: CC(=O)NC(Br)CCC=O, -0.721, -0.772
- C=C(O)NC(Br)CC=CO: CC(=O)NC(Br)CCC=O, -1.431, -1.449
- C=C(O)NC(Br)CCC=O: CC(=O)NC(Br)CCC=O, -0.993, -1.020
- CC(=O)NC(Br)CC=CO: CC(=O)NC(Br)CCC=O, -0.381, -0.360
- C#CC1=CCC(=O)C=C1: C#Cc1ccc(O)cc1, -0.808, -0.776
- CC(=CO)CCS: CC(C=O)CCS, -0.246, -0.273
- CCOc1ncnnc1C(=N)O: CCOc1ncnnc1C(N)=O, -0.504, -0.530
- C#CC(C)COC(=C)O: C#CC(C)COC(C)=O, -1.111, -1.131
- CC(COC=CCO)=C1C=CC(=N)C=C1: C=C(COC=CCO)c1ccc(N)cc1, -0.841, -0.777
- O=[N+]([O-])OOC(O)=CCCO: O=C(CCCO)OO[N+](=O)[O-], -0.863, -0.860
- CC(O)=Nc1cccc2cc(CN)[nH]c12: CC(=O)Nc1cccc2cc(CN)[nH]c12, -0.454, -0.470
- C=C(O)Nc1cccc2cc(CN)[nH]c12: CC(=O)Nc1cccc2cc(CN)[nH]c12, -1.052, -1.077
- FC1=CNC(=Cc2ccccc2)C=C1: Fc1ccc(Cc2ccccc2)nc1, -0.886, -0.878
- CC(=O)NC=C(O)NCc1ccccc1: CC(=O)NCC(=O)NCc1ccccc1, -0.941, -0.935
- CC(O)=NCC(O)=NCc1ccccc1: CC(=O)NCC(=O)NCc1ccccc1, -1.225, -1.237
- C=C(O)NCC(O)=NCc1ccccc1: CC(=O)NCC(=O)NCc1ccccc1, -1.729, -1.727
- C=C(O)NCC(=O)NCc1ccccc1: CC(=O)NCC(=O)NCc1ccccc1, -1.096, -1.094